Calculated positions (Å) and forces (kJ/mol/Å, ±0.9), a distorted molecule. Atoms in the order of the SMILES, hydrogens last

# CC(=O)Oc1ccc(-c2ccccc2)[nH]1

Energy above the relaxed shape: 38.1 kJ/mol

26
positions, forces
C 0.956 4.471 2.143 -61.4 33.4 46.5
C 0.718 3.190 1.404 97.7 51.5 -67.2
O 1.157 2.996 0.288 -49.4 -31.3 46.4
O 0.034 2.308 2.144 8.2 15.0 -23.9
C -0.235 1.044 1.685 -10.7 80.0 57.2
C -0.850 0.113 2.441 -46.8 -147.4 73.5
C -0.949 -1.036 1.611 -54.9 -126.5 -66.0
C -0.450 -0.730 0.340 7.8 101.6 220.2
C -0.281 -1.484 -0.846 7.1 -191.5 -207.0
C -0.283 -2.916 -0.820 -15.0 155.4 237.5
C -0.181 -3.659 -1.943 41.6 -197.2 -134.6
C -0.014 -3.050 -3.181 -43.5 1.2 -174.2
C -0.024 -1.649 -3.266 41.8 -85.4 -162.0
C -0.146 -0.905 -2.133 -21.6 108.8 170.0
N -0.005 0.576 0.454 80.4 52.1 -201.7
H 1.504 5.179 1.512 -33.3 -28.8 16.3
H -0.021 4.879 2.480 61.4 -8.3 -28.6
H 1.527 4.276 3.053 -1.5 -6.3 -11.1
H -1.177 0.175 3.474 16.4 19.7 -36.3
H -1.393 -2.028 1.849 35.7 107.3 -2.3
H -0.342 -3.391 0.173 -2.8 15.0 -62.4
H -0.166 -4.774 -1.899 -9.3 107.0 9.8
H 0.009 -3.636 -4.151 14.3 59.2 143.4
H 0.089 -1.165 -4.266 -16.2 -39.7 103.1
H -0.179 0.177 -2.196 2.0 -2.1 -12.9
H 0.522 1.109 -0.250 -48.2 -43.0 66.2